Calculated bond lengths and angles (isolated molecules, atoms numbered as in the SMILES, hydrogens last)

COc1ccc(CC(=O)S)cc1:

bond: length (Å)
C1-O2: 1.415
O2-C3: 1.358
C3:C4: 1.396
C4:C5: 1.384
C5:C6: 1.397
C6-C7: 1.500
C7-C8: 1.522
C8=O9: 1.202
C8-S10: 1.788
C6:C11: 1.390
C11:C12: 1.393
C12:C3: 1.392
C1-H13: 1.091
C1-H14: 1.085
C1-H15: 1.091
C4-H16: 1.080
C5-H17: 1.082
C7-H18: 1.092
C7-H19: 1.090
S10-H20: 1.339
C11-H21: 1.083
C12-H22: 1.079

angle: value (degrees)
C1-O2-C3: 116.9
O2-C3-C4: 115.8
O2-C3-C12: 124.4
C4-C3-C12: 119.8
C3-C4-C5: 120.0
C4-C5-C6: 121.1
C5-C6-C7: 121.2
C5-C6-C11: 118.2
C7-C6-C11: 120.6
C6-C7-C8: 115.7
C7-C8-O9: 122.6
C7-C8-S10: 114.6
O9-C8-S10: 122.8
C6-C11-C12: 121.6

CS(=O)(=O)CC(=O)S:

bond: length (Å)
C1-S2: 1.762
S2=O3: 1.431
S2=O4: 1.431
S2-C5: 1.792
C5-C6: 1.513
C6=O7: 1.205
C6-S8: 1.766
C1-H9: 1.085
C1-H10: 1.088
C1-H11: 1.086
C5-H12: 1.088
C5-H13: 1.089
S8-H14: 1.338

angle: value (degrees)
C1-S2-O3: 108.7
C1-S2-O4: 108.6
C1-S2-C5: 104.2
O3-S2-O4: 120.6
O3-S2-C5: 107.3
O4-S2-C5: 106.2
S2-C5-C6: 111.7
C5-C6-O7: 122.2
C5-C6-S8: 113.4
O7-C6-S8: 124.3

NCC(=O)S:

bond: length (Å)
N1-C2: 1.442
C2-C3: 1.524
C3=O4: 1.201
C3-S5: 1.790
N1-H6: 1.011
N1-H7: 1.011
C2-H8: 1.092
C2-H9: 1.091
S5-H10: 1.337

angle: value (degrees)
N1-C2-C3: 115.1
C2-C3-O4: 124.0
C2-C3-S5: 112.9
O4-C3-S5: 123.1

O=C(S)CCF:

bond: length (Å)
O1=C2: 1.202
C2-S3: 1.779
C2-C4: 1.516
C4-C5: 1.509
C5-F6: 1.387
S3-H7: 1.338
C4-H8: 1.092
C4-H9: 1.089
C5-H10: 1.088
C5-H11: 1.088

angle: value (degrees)
O1-C2-S3: 123.5
O1-C2-C4: 123.2
S3-C2-C4: 113.3
C2-C4-C5: 111.3
C4-C5-F6: 109.0

O=C(S)CCO:

bond: length (Å)
O1=C2: 1.207
C2-S3: 1.781
C2-C4: 1.510
C4-C5: 1.520
C5-O6: 1.411
S3-H7: 1.338
C4-H8: 1.092
C4-H9: 1.092
C5-H10: 1.088
C5-H11: 1.093
O6-H12: 0.961

angle: value (degrees)
O1-C2-S3: 122.5
O1-C2-C4: 123.8
S3-C2-C4: 113.6
C2-C4-C5: 111.7
C4-C5-O6: 112.2